# Bond lengths and angles, computed (gas phase, atoms numbered as in the SMILES, hydrogens last)

## C=C[C@@H](O/C=C\C(=C)C)C1CCC1

bond,length (Å)
C1=C2,1.331
C2-C3,1.501
C3-O4,1.423
O4-C5,1.358
C5=C6,1.341
C6-C7,1.460
C7=C8,1.343
C7-C9,1.502
C3-C10,1.516
C10-C11,1.545
C11-C12,1.545
C12-C13,1.546
C13-C10,1.546

angle,value (degrees)
C1-C2-C3,124.8
C2-C3-O4,111.9
C2-C3-C10,111.0
O4-C3-C10,107.4
C3-O4-C5,115.1
O4-C5-C6,124.1
C5-C6-C7,128.9
C6-C7-C8,119.1
C6-C7-C9,120.2
C8-C7-C9,120.7
C3-C10-C11,118.9
C3-C10-C13,118.5
C11-C10-C13,88.7
C10-C11-C12,88.2

## C=C[C@@H](O/C=C/C(=C)C)N(C)C

bond,length (Å)
C1=C2,1.330
C2-C3,1.506
C3-O4,1.450
O4-C5,1.351
C5=C6,1.344
C6-C7,1.460
C7=C8,1.342
C7-C9,1.501
C3-N10,1.424
N10-C11,1.457
N10-C12,1.454

angle,value (degrees)
C1-C2-C3,123.7
C2-C3-O4,109.0
C2-C3-N10,113.5
O4-C3-N10,109.7
C3-O4-C5,117.6
O4-C5-C6,128.1
C5-C6-C7,122.9
C6-C7-C8,120.1
C6-C7-C9,119.0
C8-C7-C9,121.0
C3-N10-C11,114.3
C3-N10-C12,112.3
C11-N10-C12,110.7

## C=C[C@@H](O/C=C\C(=C)C)N(C)C

bond,length (Å)
C1=C2,1.330
C2-C3,1.502
C3-O4,1.441
O4-C5,1.356
C5=C6,1.341
C6-C7,1.461
C7=C8,1.343
C7-C9,1.503
C3-N10,1.426
N10-C11,1.457
N10-C12,1.454

angle,value (degrees)
C1-C2-C3,124.7
C2-C3-O4,111.1
C2-C3-N10,111.8
O4-C3-N10,110.2
C3-O4-C5,115.4
O4-C5-C6,124.4
C5-C6-C7,128.8
C6-C7-C8,119.2
C6-C7-C9,120.1
C8-C7-C9,120.7
C3-N10-C11,113.9
C3-N10-C12,112.1
C11-N10-C12,111.0

## C=C[C@@H](O/C=C\C(=C)C)OC(F)(F)F

bond,length (Å)
C1=C2,1.329
C2-C3,1.488
C3-O4,1.384
O4-C5,1.374
C5=C6,1.336
C6-C7,1.461
C7=C8,1.342
C7-C9,1.502
C3-O10,1.451
O10-C11,1.338
C11-F12,1.338
C11-F13,1.343
C11-F14,1.318

angle,value (degrees)
C1-C2-C3,122.1
C2-C3-O4,108.5
C2-C3-O10,109.5
O4-C3-O10,107.0
C3-O4-C5,114.7
O4-C5-C6,123.7
C5-C6-C7,129.5
C6-C7-C8,118.5
C6-C7-C9,120.4
C8-C7-C9,121.1
C3-O10-C11,116.0
O10-C11-F12,112.8
O10-C11-F13,112.5
O10-C11-F14,108.6

## C=C[C@@H](O/C=C\C(=C)C)P(C)C

bond,length (Å)
C1=C2,1.332
C2-C3,1.497
C3-O4,1.423
O4-C5,1.362
C5=C6,1.341
C6-C7,1.460
C7=C8,1.343
C7-C9,1.502
C3-P10,1.863
P10-C11,1.833
P10-C12,1.834

angle,value (degrees)
C1-C2-C3,124.5
C2-C3-O4,112.4
C2-C3-P10,109.9
O4-C3-P10,110.4
C3-O4-C5,114.7
O4-C5-C6,124.2
C5-C6-C7,129.1
C6-C7-C8,119.1
C6-C7-C9,120.2
C8-C7-C9,120.7
C3-P10-C11,99.2
C3-P10-C12,98.7
C11-P10-C12,100.0

## C=C[C@@H](O/C=C/C(=C)C)c1ccc(C)cc1

bond,length (Å)
C1=C2,1.330
C2-C3,1.504
C3-O4,1.429
O4-C5,1.356
C5=C6,1.341
C6-C7,1.460
C7=C8,1.342
C7-C9,1.501
C3-C10,1.507
C10:C11,1.390
C11:C12,1.391
C12:C13,1.393
C13-C14,1.503
C13:C15,1.396
C15:C16,1.389
C16:C10,1.392

angle,value (degrees)
C1-C2-C3,125.3
C2-C3-O4,105.1
C2-C3-C10,113.7
O4-C3-C10,112.3
C3-O4-C5,117.4
O4-C5-C6,128.0
C5-C6-C7,122.8
C6-C7-C8,120.1
C6-C7-C9,118.9
C8-C7-C9,121.0
C3-C10-C11,120.2
C3-C10-C16,120.8
C11-C10-C16,118.9
C10-C11-C12,120.6